**Enthalpies of isomers (calculated, gas phase, 298.15 K, machine-learned potential, ±1 kJ/mol)**

C12H13FO:

isomer: relative enthalpy (kJ/mol)
- C=C(/C=C\COC)c1ccc(F)cc1: 9
- C=C(/C=C/COC)c1ccc(F)cc1: 0

C2H5FN2O:

- CN(CF)N=O: 296
- NC/C(F)=N/O: 248
- CNC(=O)NF: 223
- NC(=O)NCF: 0

C7H15OPS:

- CP(C)[C@@H]1SCC[C@@H]1CO: 4
- CP(C)[C@@H]1SCC[C@H]1CO: 0